Calculated enthalpies of isomers (isolated molecules, 298.15 K, ±0.01 eV):

C10H12ClN:

isomer	relative enthalpy (eV)
NCC/C=C/c1cccc(Cl)c1	0.000
NCC/C=C\c1cccc(Cl)c1	0.061

C7H10F2O3S:

isomer	relative enthalpy (eV)
C=C(CO/C=C\S(C)(=O)=O)C(F)F	0.081
C=C(CO/C=C/S(C)(=O)=O)C(F)F	0.000

C7H14ClN:

isomer	relative enthalpy (eV)
CC/C=C\N(C)CCCl	0.196
CC/C=C/N(C)CCCl	0.000

C5H10F2O4S:

isomer	relative enthalpy (eV)
CS(=O)(=O)[C@@H](O)[C@@H](O)CC(F)F	0.073
CS(=O)(=O)[C@@H](O)[C@H](O)CC(F)F	0.000